Reaction thermochemistry (calculated, gas phase, 298.15 K, machine-learned potential, ±0.03 eV)

| reaction | type | reaction enthalpy (eV) | Gibbs energy of reaction (eV) |
| --- | --- | --- | --- |
| CSCCC(C)SC + OO (hydrogen peroxide) → CSCCC(C)S(C)=O + O (water) | oxidation of the sulfur atom with hydrogen peroxide | -2.275 | -2.199 |
| CSCCC(C)SC + ClCl (chlorine) → CSCC(Cl)C(C)SC + Cl (hydrogen chloride) | chlorination of a saturated carbon | -1.294 | -1.260 |
| CSCCC(C)SC + C (methane) → CCC(C)SC + CSC (dimethyl sulfide) | exchange of groups with methane | 0.171 | 0.082 |
| CSCCC(C)SC + OO (hydrogen peroxide) → CSC(C)CCS(C)=O + O (water) | oxidation of the sulfur atom with hydrogen peroxide | -2.285 | -2.227 |
| CC(CCC=O)N(C)C + C (methane) → CC (ethane) + CN(C)CCCC=O | exchange of groups with methane | 0.157 | 0.109 |
| CC(CCC=O)N(C)C + CO (methanol) → COC(O)CCC(C)N(C)C | addition of methanol to the carbonyl group | -0.514 | 0.108 |
| CC(CCC=O)N(C)C + ClCl (chlorine) → CC(C(Cl)CC=O)N(C)C + Cl (hydrogen chloride) | chlorination of a saturated carbon | -1.254 | -1.195 |
| CC(CCC=O)N(C)C + NO (hydroxylamine) → CC(CCC=NO)N(C)C + O (water) | oxime formation | -0.517 | -0.444 |
| CCC1CCN(F)CC1 + ClCl (chlorine) → CC(Cl)C1CCN(F)CC1 + Cl (hydrogen chloride) | chlorination of a saturated carbon | -1.354 | -1.320 |
| CCC1CCN(F)CC1 + ClCl (chlorine) → FN1CCC(CCCl)CC1 + Cl (hydrogen chloride) | chlorination of a saturated carbon | -1.222 | -1.209 |
| CCC1CCN(F)CC1 + C (methane) → CC (ethane) + CC1CCN(F)CC1 | exchange of groups with methane | 0.096 | 0.063 |
| NCC1CCCNC1N + ClCl (chlorine) → NC(Cl)C1CCCNC1N + Cl (hydrogen chloride) | chlorination of a saturated carbon | -1.476 | -1.452 |
| NCC1CCCNC1N + ClCl (chlorine) → NCC1CCC(Cl)NC1N + Cl (hydrogen chloride) | chlorination of a saturated carbon | -1.567 | -1.557 |
| NCC1CCCNC1N + C (methane) → CC1CCCNC1N + CN (methylamine) | exchange of groups with methane | 0.203 | 0.105 |
| Cc1csc(Cl)n1 + ClCl (chlorine) → Cc1nc(Cl)sc1Cl + Cl (hydrogen chloride) | chlorination of the aromatic ring | -1.072 | -1.062 |
| Cc1csc(Cl)n1 + O[N+](=O)[O-] (nitric acid) → Cc1nc(Cl)sc1[N+](=O)[O-] + O (water) | nitration of the aromatic ring with nitric acid | -1.038 | -0.985 |
| Cc1csc(Cl)n1 + ClCl (chlorine) → ClCc1csc(Cl)n1 + Cl (hydrogen chloride) | chlorination of a saturated carbon | -1.098 | -1.078 |
| CSc1ccon1 + ClCl (chlorine) → ClCSc1ccon1 + Cl (hydrogen chloride) | chlorination of a saturated carbon | -1.070 | -1.047 |
| CSc1ccon1 + ClCl (chlorine) → CSc1cc(Cl)on1 + Cl (hydrogen chloride) | chlorination of the aromatic ring | -1.131 | -1.112 |
| CSc1ccon1 + O[N+](=O)[O-] (nitric acid) → CSc1cc([N+](=O)[O-])on1 + O (water) | nitration of the aromatic ring with nitric acid | -0.903 | -0.854 |
| CSc1ccon1 + O[N+](=O)[O-] (nitric acid) → CSc1nocc1[N+](=O)[O-] + O (water) | nitration of the aromatic ring with nitric acid | -1.042 | -0.974 |
| CCC#CCC(F)(F)F + ClCl (chlorine) → FC(F)(F)CC#CCCCl + Cl (hydrogen chloride) | chlorination of a saturated carbon | -1.209 | -1.180 |
| CCC#CCC(F)(F)F + C (methane) → CC#CCC + CC(F)(F)F | exchange of groups with methane | -0.042 | -0.118 |
| CCC#CCC(F)(F)F + ClCl (chlorine) → CCC#CC(Cl)C(F)(F)F + Cl (hydrogen chloride) | chlorination of a saturated carbon | -0.957 | -0.928 |
| CCC#CCC(F)(F)F + [H][H] (hydrogen) → CCC=CCC(F)(F)F | hydrogenation of the C#C bond to C=C | -1.764 | -1.358 |
| C=CC(S)S(C)=O + O (water) → CC(O)C(S)S(C)=O | addition of water to the C=C bond | -0.591 | -0.094 |
| C=CC(S)S(C)=O + O (water) → CS(=O)C(S)CCO | addition of water to the C=C bond | -0.408 | 0.067 |
| C=CC(S)S(C)=O + Br (hydrogen bromide) → CS(=O)C(S)CCBr | addition of hydrogen bromide to the C=C bond | -0.789 | -0.318 |
| C=CC(S)S(C)=O + C (methane) → C=C (ethylene) + CC(S)S(C)=O | exchange of groups with methane | 0.192 | 0.151 |